Geometry (computed, gas phase, Å, at the energy minimum)

COC(=O)[C@]1(Oc2c[nH]cn2)CC[C@H]2NC[C@H]2C1, C12H17N3O3

35
COC(=O)[C@]1(Oc2c[nH]cn2)CC[C@H]2NC[C@H]2C1 C12H17N3O3
C 1.190 2.742 -2.732
O 0.465 1.969 -1.771
C 0.782 0.671 -1.768
O 1.519 0.153 -2.566
C 0.003 -0.101 -0.706
O -0.254 0.711 0.446
C 0.812 1.167 1.136
C 0.761 1.684 2.402
N 2.063 2.060 2.665
C 2.808 1.747 1.582
N 2.078 1.204 0.630
C 0.729 -1.395 -0.343
C -0.053 -2.152 0.723
C -1.426 -2.583 0.212
N -2.507 -2.558 1.229
C -2.838 -1.162 0.833
C -2.172 -1.449 -0.526
C -1.376 -0.410 -1.296
H 0.970 2.401 -3.740
H 0.860 3.765 -2.591
H 2.257 2.651 -2.548
H -0.046 1.828 3.094
H 2.397 2.480 3.512
H 3.867 1.928 1.531
H 0.821 -1.988 -1.255
H 1.738 -1.164 -0.009
H 0.510 -3.025 1.053
H -0.178 -1.504 1.594
H -1.351 -3.531 -0.324
H -2.172 -2.654 2.181
H -2.299 -0.400 1.399
H -3.903 -0.937 0.831
H -2.920 -1.888 -1.186
H -1.204 -0.784 -2.308
H -1.932 0.524 -1.384

Rotational constants (GHz): 0.601, 0.372, 0.279

COC(=O)[C@]1(Oc2c[nH]cn2)CC[C@@H]2NC[C@H]2C1, C12H17N3O3

35
COC(=O)[C@]1(Oc2c[nH]cn2)CC[C@@H]2NC[C@H]2C1 C12H17N3O3
C -2.782 2.039 -0.936
O -1.488 1.443 -1.057
C -1.153 0.658 -0.028
O -1.810 0.546 0.975
C 0.220 0.015 -0.235
O 0.408 -0.359 -1.606
C -0.481 -1.213 -2.155
C -0.293 -1.891 -3.330
N -1.471 -2.589 -3.508
C -2.276 -2.312 -2.460
N -1.706 -1.474 -1.618
C 0.387 -1.225 0.673
C 0.643 -0.967 2.174
C 1.759 0.040 2.199
N 2.188 0.882 3.343
C 2.455 1.976 2.355
C 1.377 1.318 1.477
C 1.292 1.110 -0.011
H -3.540 1.262 -0.863
H -2.831 2.670 -0.052
H -2.918 2.626 -1.837
H 0.525 -1.927 -4.023
H -1.686 -3.200 -4.273
H -3.257 -2.737 -2.348
H 1.242 -1.768 0.262
H -0.493 -1.853 0.546
H -0.245 -0.561 2.653
H 0.898 -1.913 2.653
H 2.639 -0.389 1.694
H 3.012 0.545 3.826
H 3.449 1.908 1.901
H 2.279 2.983 2.728
H 0.410 1.636 1.873
H 1.014 1.993 -0.586
H 2.234 0.726 -0.408

Rotational constants (GHz): 0.814, 0.288, 0.254

O=Cc1cccc(C(=O)Oc2cccnc2)c1Cl, C13H8ClNO3

26
O=Cc1cccc(C(=O)Oc2cccnc2)c1Cl C13H8ClNO3
O -3.061 -4.220 2.140
C -2.666 -3.093 1.950
C -1.381 -2.805 1.255
C -0.608 -3.889 0.837
C 0.608 -3.692 0.205
C 1.052 -2.398 -0.030
C 0.283 -1.297 0.344
C 0.852 0.039 0.003
O 2.012 0.320 0.125
O -0.083 0.858 -0.529
C 0.306 2.145 -0.885
C 0.872 3.026 0.019
C 1.146 4.307 -0.437
C 0.840 4.637 -1.752
N 0.289 3.784 -2.618
C 0.030 2.552 -2.181
C -0.930 -1.506 1.006
Cl -1.843 -0.158 1.596
H -3.249 -2.226 2.283
H -0.990 -4.880 1.038
H 1.209 -4.535 -0.101
H 2.002 -2.214 -0.511
H 1.093 2.720 1.030
H 1.592 5.042 0.218
H 1.045 5.630 -2.129
H -0.419 1.856 -2.877

Rotational constants (GHz): 0.973, 0.194, 0.176

CC(C)([C@H]1CCCC[C@@H]1O)[C@H](Cl)S(C)(=O)=O, C11H21ClO3S

37
CC(C)([C@H]1CCCC[C@@H]1O)[C@H](Cl)S(C)(=O)=O C11H21ClO3S
C -0.472 0.277 -2.345
C -0.869 0.315 -0.864
C -1.837 1.484 -0.642
C 0.412 0.444 0.031
C 1.242 -0.847 0.142
C 2.394 -0.705 1.131
C 3.321 0.435 0.741
C 2.523 1.718 0.572
C 1.380 1.554 -0.422
O 0.763 2.813 -0.656
C -1.602 -1.020 -0.547
Cl -2.965 -1.348 -1.656
S -2.275 -1.179 1.137
C -2.873 -2.842 1.170
O -3.388 -0.297 1.305
O -1.165 -1.107 2.045
H 0.027 1.209 -2.603
H 0.198 -0.555 -2.567
H -1.349 0.186 -2.979
H -1.451 2.374 -1.126
H -1.980 1.689 0.419
H -2.814 1.254 -1.064
H 0.074 0.699 1.040
H 0.625 -1.674 0.482
H 1.641 -1.113 -0.844
H 2.945 -1.645 1.190
H 1.977 -0.517 2.124
H 3.819 0.193 -0.203
H 4.105 0.571 1.487
H 2.102 2.019 1.538
H 3.156 2.535 0.224
H 1.806 1.275 -1.389
H 0.420 3.134 0.182
H -0.929 -1.865 -0.667
H -2.062 -3.522 0.923
H -3.189 -2.994 2.200
H -3.710 -2.949 0.490

Rotational constants (GHz): 0.689, 0.312, 0.267

CC(C)c1ccc(CCO)o1, C9H14O2

25
CC(C)c1ccc(CCO)o1 C9H14O2
C -0.845 -2.326 -0.531
C -1.643 -1.028 -0.661
C -3.042 -1.189 -0.083
C -0.934 0.104 -0.001
C -1.243 0.950 1.012
C -0.114 1.821 1.180
C 0.804 1.451 0.256
C 2.177 1.912 -0.074
C 3.226 0.818 0.104
O 3.114 -0.208 -0.864
O 0.317 0.397 -0.477
H -0.738 -2.600 0.519
H 0.151 -2.225 -0.960
H -1.356 -3.137 -1.047
H -1.730 -0.788 -1.725
H -3.567 -1.995 -0.594
H -3.627 -0.276 -0.193
H -2.993 -1.439 0.977
H -2.162 0.960 1.570
H -0.003 2.620 1.892
H 2.412 2.749 0.584
H 2.222 2.272 -1.103
H 3.158 0.408 1.117
H 4.221 1.242 -0.023
H 2.196 -0.494 -0.877

Rotational constants (GHz): 1.947, 0.705, 0.547

NC(=O)c1ccc2nc(C(F)(F)F)[nH]c2c1, C9H6F3N3O

22
NC(=O)c1ccc2nc(C(F)(F)F)[nH]c2c1 C9H6F3N3O
N 2.878 3.075 -0.051
C 1.673 2.739 -0.597
O 1.138 3.421 -1.450
C 1.033 1.492 -0.070
C 1.398 0.915 1.165
C 0.796 -0.237 1.635
C -0.189 -0.824 0.839
N -0.937 -1.968 1.062
C -1.703 -2.051 0.013
C -2.704 -3.145 -0.214
F -2.125 -4.339 -0.264
F -3.332 -2.945 -1.384
F -3.626 -3.177 0.740
N -1.530 -1.052 -0.899
C -0.547 -0.234 -0.386
C 0.043 0.929 -0.862
H 3.360 3.834 -0.497
H 3.435 2.379 0.406
H 2.139 1.404 1.782
H 1.064 -0.670 2.587
H -2.031 -0.949 -1.762
H -0.231 1.404 -1.793

Rotational constants (GHz): 1.698, 0.232, 0.212